## Calculated effects of one substituent (isolated molecules, 298.15 K, machine-learned potential, ±0.02 eV)

### Bond dissociation enthalpy

{"substituent": "methyl", "molecule": "CCOC(=O)C(O)CO", "product": "C[CH]OC(=O)C(O)CO + [H]", "bond_dissociation_enthalpy_ev": 4.278}
{"substituent": "ethynyl", "molecule": "C#CCOC(=O)C(O)CO", "product": "C#C[CH]OC(=O)C(O)CO + [H]", "bond_dissociation_enthalpy_ev": 3.860}
{"substituent": "bromo", "molecule": "O=C(OCBr)C(O)CO", "product": "O=C(O[CH]Br)C(O)CO + [H]", "bond_dissociation_enthalpy_ev": 4.339}
{"substituent": "ethyl", "molecule": "CCCOC(=O)C(O)CO", "product": "CC[CH]OC(=O)C(O)CO + [H]", "bond_dissociation_enthalpy_ev": 4.300}
{"substituent": "amino", "molecule": "NCOC(=O)C(O)CO", "product": "N[CH]OC(=O)C(O)CO + [H]", "bond_dissociation_enthalpy_ev": 4.261}
{"substituent": "methoxy", "molecule": "COCOC(=O)C(O)CO", "product": "CO[CH]OC(=O)C(O)CO + [H]", "bond_dissociation_enthalpy_ev": 4.278}
{"substituent": "methylsulfonyl", "molecule": "CS(=O)(=O)COC(=O)C(O)CO", "product": "CS(=O)(=O)[CH]OC(=O)C(O)CO + [H]", "bond_dissociation_enthalpy_ev": 4.324}
{"substituent": "phenyl", "molecule": "O=C(OCc1ccccc1)C(O)CO", "product": "O=C(O[CH]c1ccccc1)C(O)CO + [H]", "bond_dissociation_enthalpy_ev": 3.922}
{"substituent": "formyl", "molecule": "O=CCOC(=O)C(O)CO", "product": "O=C[CH]OC(=O)C(O)CO + [H]", "bond_dissociation_enthalpy_ev": 3.955}
{"substituent": "benzyl", "molecule": "O=C(OCCc1ccccc1)C(O)CO", "product": "O=C(O[CH]Cc1ccccc1)C(O)CO + [H]", "bond_dissociation_enthalpy_ev": 4.299}
{"substituent": "tert-butyl", "molecule": "CC(C)(C)COC(=O)C(O)CO", "product": "CC(C)(C)[CH]OC(=O)C(O)CO + [H]", "bond_dissociation_enthalpy_ev": 4.327}
{"substituent": "vinyl", "molecule": "C=CCOC(=O)C(O)CO", "product": "C=C[CH]OC(=O)C(O)CO + [H]", "bond_dissociation_enthalpy_ev": 3.645}

### Deprotonation enthalpy

{"substituent": "H", "molecule": "C=CCOC(=O)CC(C)=O", "product": "C=CCOC(=O)[CH-]C(C)=O", "deprotonation_enthalpy_ev": 14.769}
{"substituent": "dimethylphosphino", "molecule": "C=CC(OC(=O)CC(C)=O)P(C)C", "product": "C=CC(OC(=O)[CH-]C(C)=O)P(C)C", "deprotonation_enthalpy_ev": 14.683}
{"substituent": "4-chlorophenyl", "molecule": "C=CC(OC(=O)CC(C)=O)c1ccc(Cl)cc1", "product": "C=CC(OC(=O)[CH-]C(C)=O)c1ccc(Cl)cc1", "deprotonation_enthalpy_ev": 14.631}
{"substituent": "cyanomethyl", "molecule": "C=CC(CC#N)OC(=O)CC(C)=O", "product": "C=CC(CC#N)OC(=O)[CH-]C(C)=O", "deprotonation_enthalpy_ev": 14.460}
{"substituent": "methoxy", "molecule": "C=CC(OC)OC(=O)CC(C)=O", "product": "C=CC(OC)OC(=O)[CH-]C(C)=O", "deprotonation_enthalpy_ev": 14.632}
{"substituent": "cyclobutyl", "molecule": "C=CC(OC(=O)CC(C)=O)C1CCC1", "product": "C=CC(OC(=O)[CH-]C(C)=O)C1CCC1", "deprotonation_enthalpy_ev": 14.731}
{"substituent": "allyl", "molecule": "C=CCC(C=C)OC(=O)CC(C)=O", "product": "C=CCC(C=C)OC(=O)[CH-]C(C)=O", "deprotonation_enthalpy_ev": 14.754}